## Computed electron affinities of radicals (gas phase, 298.15 K, from a machine-learned potential, ±0.5 kcal/mol)

radical: anion; electron affinity (kcal/mol)
- CC(CCCl)P([O])(=O)O: CC(CCCl)P(=O)([O-])O; 102.7